## Computed tautomeric equilibria (gas phase, 298.15 K, ±0.4 kcal/mol)

tautomer A,tautomer B,ΔH (A to B) (kcal/mol),ΔG (A to B) (kcal/mol)
OC1=CCCN1F,O=C1CCCN1F,-15.9,-15.7
O=CC1C=C(O)N(F)C1,O=CC1CC(=O)N(F)C1,-14.8,-14.6
OC=C1C=C(O)N(F)C1,O=CC1CC(=O)N(F)C1,-18.7,-17.9
O=C1CC(=CO)CN1F,O=CC1CC(=O)N(F)C1,-7.3,-7.4
OC=C1C=C(O)N(O)C1,O=CC1CC(=O)N(O)C1,-25.8,-25.9
O=C1CC(=CO)CN1O,O=CC1CC(=O)N(O)C1,-7.6,-7.5
O=CC1C=C(O)N(O)C1,O=CC1CC(=O)N(O)C1,-20.8,-20.8
OC=C1C=C(O)N(S)C1,O=CC1CC(=O)N(S)C1,-25.5,-25.5
O=CC1C=C(O)N(S)C1,O=CC1CC(=O)N(S)C1,-21.3,-21.6
O=C1CC(=CO)CN1S,O=CC1CC(=O)N(S)C1,-8.7,-8.2